# Reaction enthalpies from bond strengths, calculated (gas phase, 298.15 K, bond dissociation enthalpies in kJ/mol, from a machine-learned potential, ±1.9 kJ/mol)

Nc1ccn[nH]1 + F -> Nc1cc(F)n[nH]1 + [H][H]
Broken: C-H in Nc1ccn[nH]1 487.4, F-H in F 570.3
Formed: C-F in Nc1cc(F)n[nH]1 541.3, H-H in [H][H] 435.4
ΔH = 1057.7 - 976.7 = 81.0 kJ/mol

C#CC#N + O -> N#CO + C#C
Broken: C-C in C#CC#N 633.1, O-H in O 496.4
Formed: C-O in N#CO 491.9, C-H in C#C 557.2
ΔH = 1129.5 - 1049.1 = 80.4 kJ/mol

NC(=O)CC(N)CF + ClCl -> NC(=O)CC(N)Cl + FCCl
Broken: C-C in NC(=O)CC(N)CF 358.6, Cl-Cl in ClCl 242.0
Formed: C-Cl in NC(=O)CC(N)Cl 342.7, C-Cl in FCCl 355.1
ΔH = 600.6 - 697.8 = -97.2 kJ/mol

NC(=O)c1ccsn1 + Cl -> NC(=O)c1nscc1Cl + [H][H]
Broken: C-H in NC(=O)c1ccsn1 496.0, Cl-H in Cl 431.1
Formed: C-Cl in NC(=O)c1nscc1Cl 401.4, H-H in [H][H] 435.4
ΔH = 927.1 - 836.8 = 90.3 kJ/mol